Tautomers, computed (gas phase, 298.15 K, ±1.4 kJ/mol)

| tautomer A | tautomer B | ΔH (A to B) (kJ/mol) | ΔG (A to B) (kJ/mol) | B at equilibrium (%) |
| --- | --- | --- | --- | --- |
| NNc1nn[nH]n1 | NNc1nnn[nH]1 | 3.3 | 3.6 | 19 |
| NN=c1nn[nH][nH]1 | NNc1nnn[nH]1 | -100.9 | -101.6 | >99 |
| N=NC1=NNNN1 | NNc1nnn[nH]1 | -188.8 | -189.1 | >99 |
| NN=c1[nH]nn[nH]1 | NNc1nnn[nH]1 | -36.8 | -33.9 | >99 |
| CC=C1C=Cc2ccc(CN)cc2N1 | CCc1ccc2ccc(CN)cc2n1 | -58.2 | -55.6 | >99 |